Conformers, computed (gas phase, atoms numbered as in the SMILES, hydrogens last, machine-learned potential, ±0.4 kJ/mol)

**CC[C@H]1CCCC[C@@H](C(F)(F)F)O1**

| conformer | shape | energy above the lowest (kJ/mol) |
| --- | --- | --- |
| 1 | C1-C2-C3-C4 179°; C7-C8-C9-F10 180° | 0.0 |
| 2 | C1-C2-C3-C4 174°; C7-C8-C9-F10 65° | 0.0 |
| 3 | C1-C2-C3-C4 -59°; C7-C8-C9-F10 180° | 4.1 |
| 4 | C1-C2-C3-C4 68°; C7-C8-C9-F10 -61° | 5.9 |
| 5 | C1-C2-C3-C4 -70°; C7-C8-C9-F10 63° | 7.4 |

**CC[C@H]1CCCC[C@](N)([Si](C)(C)CO[C@]23CCC[C@@H]2CC3)C1**

| conformer | shape | energy above the lowest (kJ/mol) |
| --- | --- | --- |
| 1 | C1-C2-C3-C4 -64°; C7-C8-N9-H37 -59°; C7-C8-Si10-C11 65°; C8-Si10-C13-O14 -47°; Si10-C13-O14-C15 176°; hydrogen bond N9-H···O14 2.22 Å | 0.0 |
| 2 | C1-C2-C3-C4 -62°; C7-C8-N9-H37 67°; C7-C8-Si10-C11 -40°; C8-Si10-C13-O14 -56°; Si10-C13-O14-C15 176° | 2.3 |
| 3 | C1-C2-C3-C4 -63°; C7-C8-N9-H37 171°; C7-C8-Si10-C11 -78°; C8-Si10-C13-O14 -81°; Si10-C13-O14-C15 176° | 3.4 |
| 4 | C1-C2-C3-C4 165°; C7-C8-N9-H37 172°; C7-C8-Si10-C11 167°; C8-Si10-C13-O14 49°; Si10-C13-O14-C15 -176°; hydrogen bond N9-H···O14 2.20 Å | 10.7 |
| 5 | C1-C2-C3-C4 176°; C7-C8-N9-H37 67°; C7-C8-Si10-C11 71°; C8-Si10-C13-O14 76°; Si10-C13-O14-C15 177° | 13.1 |

**CC[C@H]1CCCC[C@](N)([Si](C)(C)CO[C@@]23CCC[C@@H]2CC3)C1**

| conformer | shape | energy above the lowest (kJ/mol) |
| --- | --- | --- |
| 1 | C1-C2-C3-C4 65°; C7-C8-N9-H37 -50°; C7-C8-Si10-C11 -35°; C8-Si10-C13-O14 -49°; Si10-C13-O14-C15 164° | 0.0 |
| 2 | C1-C2-C3-C4 167°; C7-C8-N9-H37 173°; C7-C8-Si10-C11 57°; C8-Si10-C13-O14 180°; Si10-C13-O14-C15 -151° | 2.9 |
| 3 | C1-C2-C3-C4 161°; C7-C8-N9-H37 -171°; C7-C8-Si10-C11 -174°; C8-Si10-C13-O14 -59°; Si10-C13-O14-C15 -176° | 7.7 |
| 4 | C1-C2-C3-C4 60°; C7-C8-N9-H37 60°; C7-C8-Si10-C11 -70°; C8-Si10-C13-O14 47°; Si10-C13-O14-C15 -169°; hydrogen bond N9-H···O14 2.29 Å | 8.7 |
| 5 | C1-C2-C3-C4 165°; C7-C8-N9-H37 -70°; C7-C8-Si10-C11 -68°; C8-Si10-C13-O14 51°; Si10-C13-O14-C15 -175°; hydrogen bond N9-H···O14 2.24 Å | 11.6 |

**CC[C@H]1CCCC[C@@](N)([Si](C)(C)CO[C@]23CCC[C@H]2CC3)C1**

| conformer | shape | energy above the lowest (kJ/mol) |
| --- | --- | --- |
| 1 | C1-C2-C3-C4 170°; C7-C8-N9-H37 -176°; C7-C8-Si10-C11 -170°; C8-Si10-C13-O14 -51°; Si10-C13-O14-C15 -175°; hydrogen bond N9-H···O14 2.23 Å | 0.0 |
| 2 | C1-C2-C3-C4 177°; C7-C8-N9-H37 -64°; C7-C8-Si10-C11 -68°; C8-Si10-C13-O14 -83°; Si10-C13-O14-C15 169° | 3.1 |
| 3 | C1-C2-C3-C4 177°; C7-C8-N9-H37 176°; C7-C8-Si10-C11 55°; C8-Si10-C13-O14 50°; Si10-C13-O14-C15 -175°; hydrogen bond N9-H···O14 2.25 Å | 5.3 |
| 4 | C1-C2-C3-C4 -68°; C7-C8-N9-H37 71°; C7-C8-Si10-C11 -166°; C8-Si10-C13-O14 -54°; Si10-C13-O14-C15 166°; hydrogen bond N9-H···O14 2.24 Å | 6.3 |
| 5 | C1-C2-C3-C4 67°; C7-C8-N9-H37 167°; C7-C8-Si10-C11 54°; C8-Si10-C13-O14 50°; Si10-C13-O14-C15 -173°; hydrogen bond N9-H···O14 2.26 Å | 6.9 |

**CC[C@H]1CCCC[C@]1(Br)[C@@H](NCO[C@@H]1CO[C@H]2N[C@@H]12)P(C)C**

| conformer | shape | energy above the lowest (kJ/mol) |
| --- | --- | --- |
| 1 | C1-C2-C3-C4 68°; C7-C8-C10-N11 149°; C8-C10-N11-C12 -122°; C10-N11-C12-O13 61°; N11-C12-O13-C14 -171°; C2 on C3 equatorial; Br9 on C8 axial; C10 on C8 equatorial | 0.0 |
| 2 | C1-C2-C3-C4 80°; C7-C8-C10-N11 -93°; C8-C10-N11-C12 74°; C10-N11-C12-O13 107°; N11-C12-O13-C14 64°; C2 on C3 equatorial; Br9 on C8 axial; C10 on C8 equatorial | 6.1 |
| 3 | C1-C2-C3-C4 -30°; C7-C8-C10-N11 -73°; C8-C10-N11-C12 -109°; C10-N11-C12-O13 109°; N11-C12-O13-C14 80°; C2 on C3 equatorial; Br9 on C8 axial; C10 on C8 equatorial | 7.3 |
| 4 | C1-C2-C3-C4 153°; C7-C8-C10-N11 -84°; C8-C10-N11-C12 70°; C10-N11-C12-O13 -84°; N11-C12-O13-C14 -179°; C2 on C3 equatorial; Br9 on C8 axial; C10 on C8 equatorial | 8.7 |
| 5 | C1-C2-C3-C4 58°; C7-C8-C10-N11 154°; C8-C10-N11-C12 -125°; C10-N11-C12-O13 106°; N11-C12-O13-C14 79°; C2 on C3 equatorial; Br9 on C8 axial; C10 on C8 equatorial | 10.4 |

**CC[C@H]1CCCC[C@]1(C=O)[C@@H](C)c1cncc(Br)c1**

| conformer | shape | energy above the lowest (kJ/mol) |
| --- | --- | --- |
| 1 | C1-C2-C3-C4 75°; C7-C8-C9-O10 -7°; C7-C8-C11-C12 -75°; C8-C11-C13-C14 -92°; C2 on C3 equatorial; C9 on C8 axial; C11 on C8 equatorial | 0.0 |
| 2 | C1-C2-C3-C4 70°; C7-C8-C9-O10 -168°; C7-C8-C11-C12 -73°; C8-C11-C13-C14 93°; C2 on C3 equatorial; C9 on C8 axial; C11 on C8 equatorial | 0.3 |
| 3 | C1-C2-C3-C4 73°; C7-C8-C9-O10 118°; C7-C8-C11-C12 160°; C8-C11-C13-C14 100°; C2 on C3 equatorial; C9 on C8 axial; C11 on C8 equatorial | 5.2 |
| 4 | C1-C2-C3-C4 -44°; C7-C8-C9-O10 -140°; C7-C8-C11-C12 -77°; C8-C11-C13-C14 -88°; C2 on C3 equatorial; C9 on C8 axial; C11 on C8 equatorial | 9.0 |
| 5 | C1-C2-C3-C4 89°; C7-C8-C9-O10 -24°; C7-C8-C11-C12 52°; C8-C11-C13-C14 -75°; C2 on C3 equatorial; C9 on C8 axial; C11 on C8 equatorial | 10.7 |